# Heats of reaction (computed, gas phase, 298.15 K, ±0.6 kcal/mol)

{"reaction": "CCc1cc(C#N)no1 + nitric acid, O[N+](=O)[O-] = CCc1onc(C#N)c1[N+](=O)[O-] + water, O", "type": "nitration of the aromatic ring with nitric acid", "heat_of_reaction_kcal_per_mol": -21.2, "gibbs_energy_of_reaction_kcal_per_mol": -19.7, "log10_k": 14.5}
{"reaction": "CCc1cc(C#N)no1 + chlorine, ClCl = CCc1onc(C#N)c1Cl + hydrogen chloride, Cl", "type": "chlorination of the aromatic ring", "heat_of_reaction_kcal_per_mol": -23.7, "gibbs_energy_of_reaction_kcal_per_mol": -23.3, "log10_k": 17.1}
{"reaction": "C=CCC(=O)NCS + water, O = O=C(CCCO)NCS", "type": "addition of water to the C=C bond", "heat_of_reaction_kcal_per_mol": -10.0, "gibbs_energy_of_reaction_kcal_per_mol": 2.1, "log10_k": -1.5}
{"reaction": "C=CCC(=O)NCS + methane, C = 1-butene, C=CCC + O=CNCS", "type": "exchange of groups with methane", "heat_of_reaction_kcal_per_mol": 9.5, "gibbs_energy_of_reaction_kcal_per_mol": 7.3, "log10_k": -5.3}